## Calculated geometry of [N-]=[N+]=NC(=O)CCC[N+](=O)[O-], C4H6N4O3 (isolated molecules, Å, at the energy minimum)

Rotational constants (GHz): 2.560, 0.555, 0.517

17
C4H6N4O3
N 2.92 1.83 -2.95
N 2.33 1.01 -2.47
N 1.75 0.02 -1.96
C 0.56 0.41 -1.29
O 0.16 1.54 -1.23
C -0.13 -0.79 -0.69
C -1.32 -0.40 0.17
C -0.95 0.38 1.42
N -0.02 -0.44 2.25
O 1.17 -0.19 2.17
O -0.51 -1.35 2.91
H 0.61 -1.36 -0.13
H -0.45 -1.43 -1.51
H -2.01 0.22 -0.40
H -1.86 -1.31 0.47
H -0.43 1.30 1.19
H -1.82 0.57 2.04